Computed positions (bohr) and forces (hartree/bohr, ±0.00018), one bond to hydrogen stretched or pressed. Atoms in the order of the SMILES, hydrogens last

molecule          bond    relaxed length (bohr)  length (bohr)  force on H, away from its neighbour (hartree/bohr)  energy above the relaxed shape (hartree)
C=C(C)/N=C\C=C\F  C1–H10  2.042                  2.247          -0.0546                                             0.0062

## C=C(C)/N=C\C=C\F

atom x y z Fx Fy Fz
C1 -0.731 1.497 -3.308 0.0154 -0.0409 -0.0252
C2 0.323 2.147 -1.107 0.0018 -0.0026 -0.0005
C3 -0.367 4.465 0.359 -0.0007 0.0000 -0.0004
N4 2.370 0.803 -0.055 -0.0002 0.0006 0.0000
C5 2.060 -1.428 0.810 -0.0001 -0.0002 0.0002
C6 -0.293 -2.854 0.972 -0.0003 0.0006 -0.0002
C7 -0.254 -5.178 1.929 0.0000 -0.0008 0.0003
F8 -2.352 -6.557 2.163 0.0003 0.0002 -0.0001
H9 -2.167 2.673 -4.155 0.0001 -0.0012 -0.0012
H10 -0.046 -0.328 -4.425 -0.0166 0.0443 0.0272
H11 1.289 5.664 0.598 0.0001 0.0001 -0.0002
H12 -1.028 3.951 2.243 -0.0001 -0.0001 -0.0001
H13 -1.844 5.525 -0.600 0.0001 0.0001 0.0002
H14 3.735 -2.361 1.550 0.0002 -0.0001 0.0000
H15 -2.045 -2.022 0.336 0.0002 -0.0002 0.0000
H16 1.413 -6.160 2.587 -0.0003 0.0001 -0.0001